# Enthalpies of isomers, computed (gas phase, 298.15 K)

## C8H14O (±0.4 kcal/mol)

| isomer | relative enthalpy (kcal/mol) |
| --- | --- |
| CO[C@@H]1CCC=C[C@H]1C | 6.1 |
| OCC[C@@H]1C=CCCC1 | 0.4 |
| OCC[C@@H]1CC=CCC1 | 0.0 |

## C3H6F2N2OS (±0.4 kcal/mol)

| isomer | relative enthalpy (kcal/mol) |
| --- | --- |
| CONC(=S)NC(F)F | 43.0 |
| OCNC(=S)NC(F)F | 0.0 |

## C8H8BN3O4 (±0.3 kcal/mol)

| isomer | relative enthalpy (kcal/mol) |
| --- | --- |
| O/N=C\c1cc(O)c(B(O)O)c2nc[nH]c12 | 3.8 |
| O/N=C/c1cc(O)c(B(O)O)c2nc[nH]c12 | 0.0 |

## C11H6F3N3 (±0.3 kcal/mol)

| isomer | relative enthalpy (kcal/mol) |
| --- | --- |
| N#C/C(=C/C(F)(F)F)c1[nH]nc2ccccc12 | 0.9 |
| N#C/C(=C\C(F)(F)F)c1[nH]nc2ccccc12 | 0.0 |

## C15H26F3NO3S (±0.3 kcal/mol)

| isomer | relative enthalpy (kcal/mol) |
| --- | --- |
| CCC(=O)C[C@@](C)(CC(F)F)[C@]1(N(C)C[C@@H](O)CO)CS[C@H]1F | 3.0 |
| CCC(=O)C[C@@](C)(CC(F)F)[C@]1(N(C)C[C@@H](O)CO)CS[C@@H]1F | 2.9 |
| CCC(=O)C[C@@](C)(CC(F)F)[C@@]1(N(C)C[C@H](O)CO)CS[C@@H]1F | 1.0 |
| CCC(=O)C[C@@](C)(CC(F)F)[C@@]1(N(C)C[C@H](O)CO)CS[C@H]1F | 0.0 |

## C9H9NO2 (±0.5 kcal/mol)

| isomer | relative enthalpy (kcal/mol) |
| --- | --- |
| OCCc1nccc2ccoc12 | 7.1 |
| N#Cc1ccc(CCO)c(O)c1 | 0.0 |

## C6H10BrNO3 (±0.5 kcal/mol)

| isomer | relative enthalpy (kcal/mol) |
| --- | --- |
| CC(=O)ON1CCO[C@@H](Br)C1 | 66.1 |
| COC(=O)[C@@H]1CN(Br)CCO1 | 60.2 |
| CO[C@@H]1[C@H](C(=O)O)[C@]1(Br)CN | 50.6 |
| COC(=O)C/C(=N\CBr)OC | 40.1 |
| NC(=O)[C@@H]1CCO[C@@H](Br)CO1 | 32.1 |
| COC(=O)N1CCO[C@@H](Br)C1 | 29.3 |
| COC(=O)CC(=O)N(C)CBr | 22.1 |
| CC(=O)OCC(=O)N(C)CBr | 20.4 |
| CC(=O)N[C@@H](O)CC(=O)CBr | 16.3 |
| COC(=O)[C@@H](Br)CNC(C)=O | 14.3 |
| CC(=O)O[C@@H](Br)CCC(N)=O | 5.4 |
| CC(=O)NC[C@@H](Br)CC(=O)O | 0.0 |

## C5H10BrNO (±0.4 kcal/mol)

| isomer | relative enthalpy (kcal/mol) |
| --- | --- |
| CN(C)/C=C/OCBr | 55.0 |
| CO/C=C/N(C)CBr | 50.8 |
| CN(C)CC(=O)CBr | 35.3 |
| CCN(C)C(=O)CBr | 16.6 |
| CCC(=O)N(C)CBr | 12.0 |
| CCCNC(=O)CBr | 8.0 |
| CCCC(=O)NCBr | 7.6 |
| C[C@@H](CBr)CC(N)=O | 0.0 |